Conformers of Oc1cc2ccccc2[nH]1, computed (isolated molecules, atoms numbered as in the SMILES, hydrogens last, ±0.4 kJ/mol):

| conformer | shape | energy above the lowest (kJ/mol) |
| --- | --- | --- |
| 1 | H11-O1-C2-C3 -1° | 0.00 |
| 2 | H11-O1-C2-C3 -179° | 14.46 |